## Computed geometry and vibrations (isolated molecules, Å, at the energy minimum)

### O=C(O)c1csc(CO)n1, C5H5NO3S

15
O=C(O)c1csc(CO)n1
C -0.84 -0.05 0.08
O 2.76 0.93 -1.32
H 1.85 1.12 -1.58
C 1.35 -0.17 0.23
O -3.14 -0.01 0.55
S -0.65 -1.03 1.49
H 1.73 -1.40 2.00
H -2.37 -0.30 -1.36
C 2.72 0.15 -0.23
H -4.02 -0.02 0.17
H -2.21 1.34 -0.73
C -2.20 0.29 -0.46
C 1.04 -0.93 1.32
N 0.27 0.33 -0.47
O 3.71 -0.25 0.32

Harmonic vibrations (cm^-1): 47, 84, 135, 148, 202, 217, 259, 352, 416, 507, 550, 614, 625, 675, 684, 740, 766, 825, 875, 952, 1022, 1098, 1106, 1177, 1229, 1244, 1285, 1340, 1394, 1434, 1516, 1547, 1566, 1836, 3027, 3072, 3268, 3691, 3869
Zero-point energy: 272 kJ/mol
Entropy at 298.15 K (vibrations below 60 cm^-1 counted as 60): 405.6 J/(mol K)
Rotational constants (GHz): 2.862, 0.685, 0.556

### C#C[C@@H]1NC(=O)[C@@H]1SC, C6H7NOS

16
C#C[C@@H]1NC(=O)[C@@H]1SC
H -0.94 -2.86 0.78
H -0.12 1.46 1.90
C -0.02 1.35 -0.32
C 1.48 0.40 0.83
C -0.01 0.71 1.12
N 1.38 0.94 -0.42
H -2.33 -0.05 -2.87
C -0.35 -1.98 0.55
O 2.38 -0.12 1.43
H 0.68 -2.14 0.84
S -1.07 -0.65 1.54
H -0.14 2.44 -0.28
H 2.08 1.14 -1.12
C -0.92 0.79 -1.31
C -1.67 0.35 -2.14
H -0.43 -1.76 -0.51

Harmonic vibrations (cm^-1): 58, 108, 117, 156, 173, 209, 253, 300, 393, 480, 499, 556, 652, 652, 674, 711, 743, 790, 888, 968, 984, 1006, 1014, 1082, 1138, 1180, 1238, 1271, 1357, 1376, 1379, 1478, 1496, 1861, 2178, 3053, 3065, 3112, 3149, 3155, 3460, 3625
Zero-point energy: 311 kJ/mol
Entropy at 298.15 K (vibrations below 60 cm^-1 counted as 60): 404.8 J/(mol K)
Rotational constants (GHz): 1.729, 1.405, 0.971

### CN[C@@]1(C(=O)n2cnnn2)S[C@H](O)[C@@H](C(N)=O)C[C@@H]1C(=O)OC, C11H16N6O5S

39
CN[C@@]1(C(=O)n2cnnn2)S[C@H](O)[C@@H](C(N)=O)C[C@@H]1C(=O)OC
H -2.62 -2.19 -2.10
N -1.24 1.73 -2.51
H 3.69 -2.24 2.27
C 0.65 0.43 -0.45
H 1.38 4.01 1.31
N -1.63 2.65 -3.32
H 4.26 -3.61 1.39
H -3.47 3.29 -0.81
S -0.93 -0.82 1.43
H 0.69 0.91 -1.43
C -2.53 -1.44 -1.31
H -3.26 -0.65 -1.50
O 0.41 -2.86 2.35
C 0.30 -2.14 1.14
C -1.84 1.09 -0.18
N -1.96 1.89 -1.37
C -2.78 2.94 -1.55
C 0.47 3.49 1.60
N -1.14 -0.99 -1.27
H 0.60 3.05 2.58
N -2.60 3.43 -2.75
C 1.08 1.48 0.56
H -0.05 -2.77 0.32
C 1.64 -0.74 -0.47
H -2.78 -1.91 -0.36
O 2.11 1.48 1.17
H 1.40 -1.40 -1.30
H -0.87 -0.60 -2.17
H 2.63 -0.33 -0.63
C 1.66 -1.58 0.81
N 3.67 -2.80 1.44
O -2.61 1.30 0.70
C 2.61 -2.75 0.60
O 0.17 2.47 0.64
C -0.81 -0.05 -0.22
H 1.99 -0.96 1.66
H -0.38 4.16 1.58
H -0.36 -3.43 2.44
O 2.43 -3.55 -0.30

Harmonic vibrations (cm^-1): 26, 39, 44, 53, 66, 85, 90, 100, 101, 133, 145, 156, 160, 182, 193, 199, 217, 217, 224, 248, 295, 299, 309, 318, 330, 346, 355, 380, 397, 453, 481, 490, 509, 561, 574, 595, 644, 655, 694, 700, 719, 735, 747, 806, 814, 830, 881, 894, 900, 956, 962, 987, 1012, 1016, 1034, 1063, 1080, 1097, 1102, 1109, 1115, 1146, 1164, 1166, 1185, 1196, 1214, 1221, 1222, 1233, 1241, 1261, 1272, 1302, 1326, 1334, 1348, 1372, 1399, 1418, 1419, 1442, 1455, 1479, 1484, 1494, 1495, 1507, 1507, 1511, 1530, 1631, 1764, 1801, 1804, 2983, 3052, 3070, 3076, 3078, 3092, 3098, 3130, 3146, 3158, 3183, 3304, 3524, 3601, 3741, 3835
Zero-point energy: 786 kJ/mol
Entropy at 298.15 K (vibrations below 60 cm^-1 counted as 60): 668.6 J/(mol K)
Rotational constants (GHz): 0.440, 0.177, 0.163

### Cc1oc(NCc2ccc3c(c2)CCN3)nc1C(F)(F)F, C14H14F3N3O

35
Cc1oc(NCc2ccc3c(c2)CCN3)nc1C(F)(F)F
C 3.30 -0.31 0.19
H 4.22 -2.28 -2.25
H -4.86 -0.47 2.82
N 3.69 -1.95 -1.46
O -3.09 -0.27 0.74
N -2.25 0.33 -1.31
H 3.59 0.69 0.51
C 1.62 -1.56 -2.83
H -1.49 0.97 -3.12
H 5.03 -0.33 -1.11
C 0.45 -0.81 -2.92
H 0.79 1.17 -0.19
C -3.80 -0.54 3.06
H -2.50 -0.61 -1.57
C 4.42 -1.05 -0.55
C 1.03 0.41 -0.92
H -0.22 -0.98 -3.75
C -3.00 0.19 2.04
H 5.07 -1.62 0.11
C 0.14 0.17 -1.98
C -1.67 2.11 3.11
H 1.85 -2.32 -3.58
F -1.94 3.39 2.88
N -1.68 1.46 0.71
H -3.63 -0.11 4.04
H 2.99 -0.87 1.08
C -1.16 0.93 -2.08
H -1.04 1.95 -1.72
F -2.24 1.78 4.28
H -3.52 -1.59 3.07
C -2.28 0.54 0.03
C -2.15 1.24 2.01
C 2.49 -1.31 -1.78
F -0.34 2.01 3.27
C 2.19 -0.32 -0.83

Harmonic vibrations (cm^-1): 14, 22, 32, 37, 88, 102, 116, 130, 167, 194, 197, 215, 254, 266, 300, 310, 354, 363, 410, 424, 434, 443, 490, 526, 540, 559, 564, 590, 612, 624, 673, 709, 722, 743, 750, 758, 766, 802, 834, 836, 898, 928, 941, 949, 956, 963, 990, 1034, 1060, 1070, 1080, 1087, 1102, 1130, 1155, 1186, 1193, 1194, 1212, 1233, 1246, 1258, 1259, 1282, 1298, 1320, 1324, 1349, 1364, 1387, 1424, 1438, 1448, 1481, 1488, 1489, 1490, 1499, 1522, 1538, 1544, 1642, 1665, 1672, 1726, 3003, 3042, 3052, 3074, 3111, 3114, 3118, 3131, 3160, 3178, 3184, 3189, 3591, 3604
Zero-point energy: 712 kJ/mol
Entropy at 298.15 K (vibrations below 60 cm^-1 counted as 60): 576.9 J/(mol K)
Rotational constants (GHz): 0.505, 0.166, 0.142

### C=C/C=C(/C(=O)CC(C)=O)C(F)(F)F, C9H9F3O2

23
C=C/C=C(/C(=O)CC(C)=O)C(F)(F)F
H 2.85 -3.27 0.16
H -1.12 3.51 -2.62
H -2.77 1.08 -1.74
C -0.84 1.60 -0.82
F -2.72 -0.41 -0.15
C -0.61 0.66 0.12
H 1.35 -3.35 1.10
O 1.28 1.81 0.92
H 0.54 -1.04 2.10
C 0.69 0.76 0.87
C -1.94 1.78 -1.74
C -1.94 2.81 -2.60
H -0.05 2.34 -0.90
O 2.03 -1.02 -0.69
H 2.81 -2.72 1.86
C 1.87 -1.40 0.45
C 2.26 -2.77 0.92
H 2.07 -0.16 2.18
C -1.53 -0.48 0.45
C 1.27 -0.48 1.51
H -2.75 2.96 -3.30
F -1.77 -0.51 1.78
F -1.00 -1.67 0.14

Harmonic vibrations (cm^-1): 24, 45, 62, 68, 104, 128, 137, 155, 181, 204, 248, 297, 320, 351, 392, 411, 465, 473, 537, 542, 593, 627, 664, 690, 741, 788, 847, 877, 947, 957, 974, 992, 1007, 1026, 1040, 1145, 1161, 1190, 1195, 1206, 1263, 1294, 1336, 1338, 1398, 1411, 1464, 1466, 1474, 1486, 1637, 1679, 1755, 1782, 3044, 3070, 3116, 3127, 3152, 3157, 3166, 3236, 3255
Zero-point energy: 436 kJ/mol
Entropy at 298.15 K (vibrations below 60 cm^-1 counted as 60): 506.5 J/(mol K)
Rotational constants (GHz): 0.956, 0.501, 0.420